## Calculated isomers (gas phase, 298.15 K, from a machine-learned potential, ±0.01 eV)

### C6H9F2NO3

isomer,enthalpy above the lowest of these (eV)
COCCC(=O)O/N=C/C(F)F,0.000
COCCC(=O)O/N=C\C(F)F,0.110

### C12H9N7O4S

isomer,enthalpy above the lowest of these (eV)
O=C(O)c1nnn(Cc2cnsc2)c1C(=O)c1[nH]ncc1/C=N/O,0.000
O=C(O)c1nnn(Cc2cnsc2)c1C(=O)c1[nH]ncc1/C=N\O,0.088

### C11H12O2

isomer,enthalpy above the lowest of these (eV)
O=C(/C=C\O)CCc1ccccc1,0.000
O=C(/C=C/O)CCc1ccccc1,0.358